Bonds broken and formed (calculated, gas phase, 298.15 K, bond dissociation enthalpies in kJ/mol, machine-learned potential, ±2 kJ/mol)

CC#CC1CCC(=O)N1 + ClCl → CC#CCl + O=C1CCC(Cl)N1; broken C-C in CC#CC1CCC(=O)N1 487.7, Cl-Cl in ClCl 242.0; formed C-Cl in CC#CCl 458.8, C-Cl in O=C1CCC(Cl)N1 339.5; ΔH 729.7 - 798.3 = -68.6 kJ/mol